**Computed bond dissociation enthalpies (isolated molecules, 298.15 K, some bonds left out, machine-learned potential, ±2 kJ/mol)**

**O=C(OCBr)c1cccc(-c2ccccc2)c1**

bond: radicals formed | bond dissociation enthalpy (kJ/mol)
C-O: O=[C]c1cccc(-c2ccccc2)c1 + [O]CBr | 405
C-O: [O]C(=O)c1cccc(-c2ccccc2)c1 + [CH2]Br | 362
C-Br: [CH2]OC(=O)c1cccc(-c2ccccc2)c1 + bromine atom, [Br] | 284
C-C: O=[C]OCBr + [c]1cccc(-c2ccccc2)c1 | 456
C-C: O=C(OCBr)c1c[c]ccc1 + phenyl radical, [c]1ccccc1 | 496
C-H: O=C(O[CH]Br)c1cccc(-c2ccccc2)c1 + hydrogen atom, [H] | 415
C-H: O=C(OCBr)c1[c]ccc(-c2ccccc2)c1 + hydrogen atom, [H] | 478
C-H: O=C(OCBr)c1c[c]cc(-c2ccccc2)c1 + hydrogen atom, [H] | 473
C-H: O=C(OCBr)c1cc[c]c(-c2ccccc2)c1 + hydrogen atom, [H] | 472
C-H: O=C(OCBr)c1cccc(-c2[c]cccc2)c1 + hydrogen atom, [H] | 472
C-H: O=C(OCBr)c1cccc(-c2c[c]ccc2)c1 + hydrogen atom, [H] | 472
C-H: O=C(OCBr)c1cccc(-c2cc[c]cc2)c1 + hydrogen atom, [H] | 473
C-H: O=C(OCBr)c1[c]c(-c2ccccc2)ccc1 + hydrogen atom, [H] | 475

**O=C(O)CCC(=O)S**

C-O: O=[C]CCC(=O)S + hydroxyl radical, [OH] | 461
C-C: O=[C]O + [CH2]CC(=O)S | 392
C-C: [CH2]C(=O)O + [CH2]C(=O)S | 344
C-C: [CH2]CC(=O)O + O=[C]S | 343
C-S: O=[C]CCC(=O)O + sulfanyl radical, [SH] | 314
O-H: [O]C(=O)CCC(=O)S + hydrogen atom, [H] | 463
C-H: O=C(O)[CH]CC(=O)S + hydrogen atom, [H] | 401
C-H: O=C(S)[CH]CC(=O)O + hydrogen atom, [H] | 393
S-H: O=C(O)CCC(=O)[S] + hydrogen atom, [H] | 372

**CCc1cccc(S(=O)(=O)NCCO)c1**

C-C: methyl radical, [CH3] + [CH2]c1cccc(S(=O)(=O)NCCO)c1 | 327
C-C: ethyl radical, [CH2]C + O=S(=O)(NCCO)c1c[c]ccc1 | 432
C-S: CCc1c[c]ccc1 + O=[S](=O)NCCO | 358
N-S: CCc1cccc([S](=O)=O)c1 + [NH]CCO | 310
C-N: CCc1cccc(S([NH])(=O)=O)c1 + [CH2]CO | 383
C-C: [CH2]NS(=O)(=O)c1cccc(CC)c1 + [CH2]O | 351
C-O: [CH2]CNS(=O)(=O)c1cccc(CC)c1 + hydroxyl radical, [OH] | 403
C-H: [CH2]Cc1cccc(S(=O)(=O)NCCO)c1 + hydrogen atom, [H] | 426
C-H: C[CH]c1cccc(S(=O)(=O)NCCO)c1 + hydrogen atom, [H] | 371
C-H: CCc1[c]ccc(S(=O)(=O)NCCO)c1 + hydrogen atom, [H] | 472
C-H: CCc1c[c]cc(S(=O)(=O)NCCO)c1 + hydrogen atom, [H] | 474
C-H: CCc1cc[c]c(S(=O)(=O)NCCO)c1 + hydrogen atom, [H] | 482
N-H: CCc1cccc(S(=O)(=O)[N]CCO)c1 + hydrogen atom, [H] | 425
C-H: CCc1cccc(S(=O)(=O)N[CH]CO)c1 + hydrogen atom, [H] | 396
C-H: CCc1cccc(S(=O)(=O)NC[CH]O)c1 + hydrogen atom, [H] | 394
O-H: CCc1cccc(S(=O)(=O)NCC[O])c1 + hydrogen atom, [H] | 445
C-H: CCc1[c]c(S(=O)(=O)NCCO)ccc1 + hydrogen atom, [H] | 478

**FC(F)C1C=N1**

C-C: F[CH]F + [CH]1C=N1 | 409
C-H: F[C](F)C1C=N1 + hydrogen atom, [H] | 415
C-H: FC(F)[C]1C=N1 + hydrogen atom, [H] | 439
C-H: FC(F)C1[C]=N1 + hydrogen atom, [H] | 432

**CC(C)(C)C=C=CCB(O)O**

C-C: methyl radical, [CH3] + C[C](C)C=C=CCB(O)O | 315
C-C: tert-butyl radical, C[C](C)C + [CH]=C=CCB(O)O | 320
C-C: [CH]=C=CC(C)(C)C + [CH2]B(O)O | 322
C-B: [CH2]C=C=CC(C)(C)C + O[B]O | 385
B-O: CC(C)(C)C=C=CC[B]O + hydroxyl radical, [OH] | 628
C-H: [CH2]C(C)(C)C=C=CCB(O)O + hydrogen atom, [H] | 428
C-H: CC(C)(C)[C]=C=CCB(O)O + hydrogen atom, [H] | 365
C-H: CC(C)(C)C=C=[C]CB(O)O + hydrogen atom, [H] | 361
C-H: CC(C)(C)C=C=C[CH]B(O)O + hydrogen atom, [H] | 347
O-H: CC(C)(C)C=C=CCB([O])O + hydrogen atom, [H] | 479

**CC(=O)CC1OC1C1CCC1**

C-C: methyl radical, [CH3] + O=[C]CC1OC1C1CCC1 | 355
C-C: acetyl radical, C[C]=O + [CH2]C1OC1C1CCC1 | 338
C-C: [CH2]C(C)=O + [CH]1OC1C1CCC1 | 378
C-C: CC(=O)CC1[CH]O1 + [CH]1CCC1 | 410
C-H: [CH2]C(=O)CC1OC1C1CCC1 + hydrogen atom, [H] | 401
C-H: CC(=O)[CH]C1OC1C1CCC1 + hydrogen atom, [H] | 379
C-H: CC(=O)C[C]1OC1C1CCC1 + hydrogen atom, [H] | 430
C-H: CC(=O)CC1O[C]1C1CCC1 + hydrogen atom, [H] | 426
C-H: CC(=O)CC1OC1[C]1CCC1 + hydrogen atom, [H] | 406
C-H: CC(=O)CC1OC1C1[CH]CC1 + hydrogen atom, [H] | 423
C-H: CC(=O)CC1OC1C1C[CH]C1 + hydrogen atom, [H] | 420

**O=CCC(S)CF**

C-C: formyl radical, [CH]=O + [CH2]C(S)CF | 348
C-C: [CH2]C=O + FC[CH]S | 323
C-S: O=CC[CH]CF + sulfanyl radical, [SH] | 313
C-C: O=CC[CH]S + [CH2]F | 360
C-F: [CH2]C(S)CC=O + fluorine atom, [F] | 472
C-H: O=[C]CC(S)CF + hydrogen atom, [H] | 376
C-H: O=C[CH]C(S)CF + hydrogen atom, [H] | 384
C-H: O=CC[C](S)CF + hydrogen atom, [H] | 391
S-H: O=CCC([S])CF + hydrogen atom, [H] | 366
C-H: O=CCC(S)[CH]F + hydrogen atom, [H] | 422

**CCC1CCN(C(=O)OC)CC1**

C-C: methyl radical, [CH3] + [CH2]C1CCN(C(=O)OC)CC1 | 374
C-C: ethyl radical, [CH2]C + COC(=O)N1CC[CH]CC1 | 368
C-N: CCC1CC[N]CC1 + CO[C]=O | 408
C-O: CCC1CCN([C]=O)CC1 + methoxy radical, C[O] | 408
C-O: CCC1CCN(C([O])=O)CC1 + methyl radical, [CH3] | 354
C-H: [CH2]CC1CCN(C(=O)OC)CC1 + hydrogen atom, [H] | 423
C-H: C[CH]C1CCN(C(=O)OC)CC1 + hydrogen atom, [H] | 413
C-H: CC[C]1CCN(C(=O)OC)CC1 + hydrogen atom, [H] | 408
C-H: CCC1[CH]CN(C(=O)OC)CC1 + hydrogen atom, [H] | 421
C-H: CCC1C[CH]N(C(=O)OC)CC1 + hydrogen atom, [H] | 390
C-H: [CH2]OC(=O)N1CCC(CC)CC1 + hydrogen atom, [H] | 414